Enthalpies of homolysis, computed (gas phase, 298.15 K, machine-learned potential, ±0.02 eV)

O=[N+]([O-])c1ccnnc1

bond: radicals formed; enthalpy of homolysis (eV)
C-N: O=[N+][O-] + [c]1ccnnc1; 2.920
C-H: O=[N+]([O-])c1c[c]nnc1 + hydrogen atom ([H]); 4.772
C-H: O=[N+]([O-])c1[c]nncc1 + hydrogen atom ([H]); 4.819
C-H: O=[N+]([O-])c1[c]cnnc1 + hydrogen atom ([H]); 4.980

O=[N+]([O-])c1ccns1

C-N: O=[N+][O-] + [c]1ccns1; 3.054
C-H: O=[N+]([O-])c1c[c]ns1 + hydrogen atom ([H]); 4.845
C-H: O=[N+]([O-])c1[c]cns1 + hydrogen atom ([H]); 5.162